Calculated positions (Å), a molecule relaxed and distorted. Atoms in the order of the SMILES, hydrogens last

CS[C@@H]1CC[C@H](c2ccc([N+](=O)[O-])cc2)CC1

Relaxed:
atom x y z
C1 1.392 0.633 -4.510
S2 0.131 1.051 -3.296
C3 1.181 1.809 -2.016
C4 2.075 0.801 -1.296
C5 1.274 -0.182 -0.451
C6 0.375 0.546 0.553
C7 -0.417 -0.421 1.391
C8 -1.342 -1.288 0.799
C9 -2.076 -2.182 1.563
C10 -1.876 -2.201 2.936
N11 -2.648 -3.143 3.753
O12 -3.446 -3.871 3.179
O13 -2.448 -3.145 4.959
C14 -0.969 -1.360 3.560
C15 -0.246 -0.472 2.775
C16 -0.535 1.545 -0.171
C17 0.280 2.524 -1.009
H18 1.951 1.520 -4.803
H19 2.073 -0.128 -4.137
H20 0.874 0.239 -5.380
H21 1.799 2.548 -2.530
H22 2.697 0.262 -2.012
H23 2.759 1.364 -0.651
H24 0.656 -0.799 -1.107
H25 1.949 -0.853 0.081
H26 1.022 1.118 1.228
H27 -1.491 -1.267 -0.272
H28 -2.792 -2.855 1.119
H29 -0.844 -1.408 4.629
H30 0.466 0.193 3.246
H31 -1.231 1.000 -0.814
H32 -1.137 2.088 0.559
H33 -0.378 3.222 -1.528
H34 0.921 3.114 -0.348

7.058 eV higher:
atom x y z
C1 1.266 0.725 -4.577
S2 0.122 1.038 -3.344
C3 1.308 1.749 -2.164
C4 2.079 0.870 -1.136
C5 1.238 -0.296 -0.384
C6 0.394 0.547 0.614
C7 -0.390 -0.388 1.523
C8 -1.335 -1.227 0.816
C9 -2.004 -2.173 1.462
C10 -1.811 -2.283 2.792
N11 -2.531 -3.198 3.610
O12 -3.428 -3.835 3.227
O13 -2.438 -3.168 4.941
C14 -1.004 -1.405 3.456
C15 -0.359 -0.438 2.902
C16 -0.478 1.554 -0.056
C17 0.281 2.495 -1.004
H18 2.073 1.538 -4.796
H19 2.092 -0.156 -4.101
H20 0.771 0.161 -5.254
H21 1.789 2.470 -2.468
H22 2.799 0.260 -1.979
H23 2.802 1.314 -0.631
H24 0.611 -0.781 -1.039
H25 1.974 -0.880 0.014
H26 1.165 1.217 1.313
H27 -1.529 -1.208 -0.179
H28 -2.774 -2.763 1.078
H29 -0.765 -1.350 4.677
H30 0.377 0.099 3.222
H31 -1.164 1.015 -0.773
H32 -1.243 2.112 0.537
H33 -0.418 3.275 -1.545
H34 0.856 3.085 -0.316